Geometry (computed, gas phase, Å, at the energy minimum)

CS[C@H]1CC[C@H]1N(C)c1cnsc1, C9H14N2S2:

Rotational constants (GHz): 1.138, 0.405, 0.379

27
CS[C@H]1CC[C@H]1N(C)c1cnsc1
C 1.5157 -1.8751 0.3893
C 0.2577 2.5054 1.3791
H 0.0116 3.5004 1.0165
H 0.5727 0.0465 1.8961
H -1.9059 -0.4789 -1.2505
H -1.1837 -2.9800 -1.2350
H 2.0726 -1.1897 1.0108
H 0.9593 2.5860 2.2067
H 1.8721 0.5705 -2.1768
H 0.6035 0.9402 -3.3549
H -2.5374 -1.5622 0.0061
H 0.3285 -0.3107 -2.1280
C -0.2272 -2.7824 -0.7835
C 0.1325 -1.7401 0.0474
C 0.7570 1.4909 0.3223
N 2.1514 -2.9163 -0.1080
S 0.1221 1.9637 -1.2908
N -0.6946 -0.7196 0.4745
C 0.7965 0.6506 -2.3245
C -0.9194 1.5561 1.6963
H -2.5598 0.1786 0.2547
H 1.8318 1.3243 0.2523
C -0.0767 0.4193 1.0991
H -1.7704 1.8097 1.0700
C -1.9863 -0.6368 -0.1696
S 1.1186 -3.7958 -1.0276
H -1.2424 1.4455 2.7280

COC(=O)[C@H]1C[C@H](C(=O)O)OC1=O, C7H8O6:

Rotational constants (GHz): 1.732, 0.459, 0.432

21
COC(=O)[C@H]1C[C@H](C(=O)O)OC1=O
H 0.2571 -1.1486 -1.5474
H 3.9952 -1.9164 1.3444
H -4.1784 -0.0552 -0.0072
O 1.8177 1.0442 -0.7398
C -3.7208 0.8822 0.2962
O 3.5667 -1.7574 0.4933
O -2.3545 0.6663 0.6781
C -0.1420 0.0895 0.1527
C 0.6583 -0.9961 -0.5476
H -3.7666 1.5900 -0.5268
C 0.5915 1.3707 -0.2496
H 0.6714 -1.9456 -0.0190
H -4.2068 1.2834 1.1770
O -1.9733 -0.1417 -1.3836
O 0.1991 2.4922 -0.1895
O 2.7650 0.0066 1.6360
C 2.8335 -0.6389 0.6278
C -1.5832 0.1752 -0.2896
C 2.0486 -0.3528 -0.6369
H 2.6138 -0.6717 -1.5071
H -0.0923 0.0242 1.2388

COC(=O)[C@H]1C[C@@H](C(=O)O)OC1=O, C7H8O6:

Rotational constants (GHz): 1.131, 0.740, 0.573

21
COC(=O)[C@H]1C[C@@H](C(=O)O)OC1=O
C 0.2289 0.1254 3.2737
H -0.7590 -0.1469 3.6349
O 1.4789 -0.1252 -1.7645
H -0.7379 -1.8178 -2.0106
O -1.3995 1.9467 -2.0661
H -1.6942 -0.6216 -1.1078
H 0.2016 -2.2770 0.1494
C -0.2609 -0.4212 1.0665
H 0.2524 1.1877 3.0488
H -0.0003 0.1415 -3.1454
C -0.6901 -0.9447 -1.3641
C -0.2339 1.5337 -1.5400
O -1.2277 0.2967 1.0868
C 0.1713 -1.2306 -0.1459
O 0.5500 -0.6310 2.0970
C 0.1197 0.1542 -2.0655
C 1.5788 -0.8472 -0.6143
O 2.6242 -1.1402 -0.1293
H -1.6102 2.7909 -1.6477
H 0.9911 -0.1339 3.9979
O 0.4168 2.1605 -0.7540

C1CC[C@H]2S[C@H]3CC[C@@H]3[C@H]2NC1, C10H17NS:

Rotational constants (GHz): 1.535, 0.608, 0.464

29
C1CC[C@H]2S[C@H]3CC[C@@H]3[C@H]2NC1
C -0.7777 2.9703 0.6829
C -0.1246 1.5897 0.4153
C 0.4585 3.2345 1.6065
H 0.4880 -3.2313 -0.0066
H -1.6356 0.5024 -1.4155
C 1.4959 -1.3604 -0.3067
C 0.6641 -0.6692 0.7690
H -0.9269 3.6350 -0.1640
H -0.7039 -3.3861 -2.1256
H -1.8344 -1.9437 -0.4132
H -1.4087 -0.0435 0.9463
C 0.5010 1.7000 1.7804
H 2.4523 -1.6278 0.1476
H 0.3048 -1.4299 1.4624
H 1.6216 -3.2358 -1.3383
C -0.2838 -2.4173 -1.8437
H -0.2413 1.4414 2.5396
N -0.9301 -0.1552 -1.1155
H 0.3202 3.8389 2.4983
S 1.7843 0.4419 1.7739
C 0.8506 -2.6361 -0.8510
H 0.1144 -1.9592 -2.7513
C -0.5773 0.1629 0.2551
H 1.7123 -0.6588 -1.1135
H -1.6939 2.8971 1.2678
C -1.4017 -1.5224 -1.3322
H 0.6695 1.7581 -0.3182
H 1.3021 3.6020 1.0252
H -2.1997 -1.4970 -2.0750